Computed tautomers (gas phase, 298.15 K, ±1.8 kJ/mol)

| tautomer A | tautomer B | ΔH (A to B) (kJ/mol) | ΔG (A to B) (kJ/mol) | B at equilibrium (%) |
| --- | --- | --- | --- | --- |
| NCCCCCC=[N+]([O-])O | NCCCCCC[N+](=O)[O-] | -48.8 | -46.0 | >99 |
| OC(O)=CCCCC=C(O)O | O=C(O)CCCCCC(=O)O | -217.5 | -209.9 | >99 |
| O=C(O)CCCCC=C(O)O | O=C(O)CCCCCC(=O)O | -94.8 | -97.5 | >99 |
| OC(O)=CCCCCC1CC1 | O=C(O)CCCCCC1CC1 | -108.2 | -104.7 | >99 |
| OC(O)=CCCCCF | O=C(O)CCCCCF | -103.8 | -102.8 | >99 |
| O=CCCCCC=CO | O=CCCCCCC=O | -34.6 | -37.8 | >99 |
| OC=CCCCC=CO | O=CCCCCCC=O | -68.7 | -70.2 | >99 |
| OC=CCCCCCc1ccccc1 | O=CCCCCCCc1ccccc1 | -39.7 | -38.6 | >99 |
| OC=CCCCCCl | O=CCCCCCCl | -36.2 | -37.3 | >99 |
| OC=CCCCCS | O=CCCCCCS | -34.2 | -34.6 | >99 |